Heats of reaction (calculated, isolated molecules, 298.15 K, ±0.03 eV)

| reaction | heat of reaction (eV) |
| --- | --- |
| CC(O)C(O)B(O)O + ClCl → CC(O)(Cl)C(O)B(O)O + Cl | -1.487 |
| CC(O)C(O)B(O)O + C → CC(O)B(O)O + CCO | 0.378 |